**Calculated interaction energies (isolated molecules, molecules kept rigid in the shapes that they have in contact, zero with the same shapes far apart, from a machine-learned potential, ±0.4 kJ/mol)**

**methane (C) and butane (CCCC), C···C**

distance (Å): energy (kJ/mol)
3.42: -1
3.62: -4
3.82: -5
4.02: -4
4.22: -4
4.52: -3
4.82: -2
5.32: -1
5.82: -1
6.82: 0
7.82: 0
9.82: 0

**N=C(N)CS and methyl formate (COC=O), S···O**

3.03: -17
3.23: -21
3.43: -22
3.63: -21
3.83: -20
4.13: -16
4.43: -13
4.93: -9
5.43: -6
6.43: -3
7.43: -1
9.43: -1

**C=C[C@@H](N)O and hydrogen sulfide (S), H···S**

2.16: -11
2.36: -20
2.56: -22
2.76: -21
2.96: -18
3.26: -14
3.56: -10
4.06: -6
4.56: -3
5.56: -1
6.56: 0
8.56: 0

**O[C@@H]1CCO1 and ethylene (C=C), C···C**

3.05: -7
3.25: -16
3.45: -18
3.65: -17
3.85: -14
4.15: -11
4.45: -8
4.95: -5
5.45: -3
6.45: -1
7.45: 0
9.45: 0

**CSCP and acetone (CC(C)=O), S···C**

3.02: -14
3.22: -24
3.42: -26
3.62: -25
3.82: -22
4.12: -17
4.42: -13
4.92: -8
5.42: -5
6.42: -2
7.42: -1
9.42: -1

**acetaldehyde (CC=O) and chloromethane (CCl), C···Cl**

2.91: -8
3.11: -15
3.31: -16
3.51: -15
3.71: -14
4.01: -11
4.31: -8
4.81: -5
5.31: -3
6.31: -2
7.31: -1
9.31: 0